Conformers, calculated (gas phase, atoms numbered as in the SMILES, hydrogens last, ±0.004 eV):

Nc1ccc(-c2ccco2)s1:

conformer: shape | energy above the lowest (eV)
1: H12-N1-C2-C3 -15°; C4-C5-C6-C7 180° | 0.000
2: H12-N1-C2-C3 -17°; C4-C5-C6-C7 -2° | 0.019

Nc1ccc(B(O)O)s1:

1: H10-N1-C2-C3 -24°; C4-C5-B6-O7 -180°; C5-B6-O7-H14 180°; C5-B6-O8-H15 0° | 0.000
2: H10-N1-C2-C3 -23°; C4-C5-B6-O7 179°; C5-B6-O7-H14 0°; C5-B6-O8-H15 180° | 0.012
3: H10-N1-C2-C3 -23°; C4-C5-B6-O7 -180°; C5-B6-O7-H14 -180°; C5-B6-O8-H15 -180° | 0.108

Nc1ccc(CCO)s1:

1: H10-N1-C2-C3 140°; C4-C5-C6-C7 98°; C5-C6-C7-O8 -61°; C6-C7-O8-H18 54° | 0.000
2: H10-N1-C2-C3 -139°; C4-C5-C6-C7 94°; C5-C6-C7-O8 65°; C6-C7-O8-H18 -61° | 0.029
3: H10-N1-C2-C3 -10°; C4-C5-C6-C7 -105°; C5-C6-C7-O8 180°; C6-C7-O8-H18 -180° | 0.074
4: H10-N1-C2-C3 12°; C4-C5-C6-C7 105°; C5-C6-C7-O8 179°; C6-C7-O8-H18 65° | 0.081
5: H10-N1-C2-C3 134°; C4-C5-C6-C7 101°; C5-C6-C7-O8 -177°; C6-C7-O8-H18 -68° | 0.081

O=C(O)Cc1ccc(-c2ccc([N+](=O)[O-])cc2)s1:

1: O1-C2-O3-H19 0°; O1-C2-C4-C5 -3°; C2-C4-C5-C6 103°; C7-C8-C9-C10 155°; C11-C12-N13-O14 -180° | 0.000
2: O1-C2-O3-H19 2°; O1-C2-C4-C5 -102°; C2-C4-C5-C6 92°; C7-C8-C9-C10 24°; C11-C12-N13-O14 179° | 0.003
3: O1-C2-O3-H19 -1°; O1-C2-C4-C5 95°; C2-C4-C5-C6 108°; C7-C8-C9-C10 -24°; C11-C12-N13-O14 180° | 0.005
4: O1-C2-O3-H19 -1°; O1-C2-C4-C5 88°; C2-C4-C5-C6 -60°; C7-C8-C9-C10 -21°; C11-C12-N13-O14 -178° | 0.012
5: O1-C2-O3-H19 1°; O1-C2-C4-C5 15°; C2-C4-C5-C6 -55°; C7-C8-C9-C10 153°; C11-C12-N13-O14 179° | 0.015

O=C(O)Cc1ccc(-c2ccncc2)s1:

1: O1-C2-O3-H16 0°; O1-C2-C4-C5 11°; C2-C4-C5-C6 110°; C7-C8-C9-C10 22° | 0.000
2: O1-C2-O3-H16 -2°; O1-C2-C4-C5 96°; C2-C4-C5-C6 100°; C7-C8-C9-C10 -160° | 0.005
3: O1-C2-O3-H16 2°; O1-C2-C4-C5 -95°; C2-C4-C5-C6 73°; C7-C8-C9-C10 159° | 0.011
4: O1-C2-O3-H16 -1°; O1-C2-C4-C5 -10°; C2-C4-C5-C6 81°; C7-C8-C9-C10 158° | 0.013

O=C(O)Cc1ccc(B(O)O)s1:

1: O1-C2-O3-H13 0°; O1-C2-C4-C5 -2°; C2-C4-C5-C6 99°; C7-C8-B9-O10 0°; C8-B9-O10-H18 -180° | 0.000
2: O1-C2-O3-H13 2°; O1-C2-C4-C5 -94°; C2-C4-C5-C6 91°; C7-C8-B9-O10 -180°; C8-B9-O10-H18 179° | 0.098
3: O1-C2-O3-H13 -2°; O1-C2-C4-C5 98°; C2-C4-C5-C6 85°; C7-C8-B9-O10 180°; C8-B9-O10-H18 180° | 0.102
4: O1-C2-O3-H13 2°; O1-C2-C4-C5 -100°; C2-C4-C5-C6 90°; C7-C8-B9-O10 18°; C8-B9-O10-H18 5° | 0.105
5: O1-C2-O3-H13 -2°; O1-C2-C4-C5 97°; C2-C4-C5-C6 -84°; C7-C8-B9-O10 -160°; C8-B9-O10-H18 5° | 0.107